Calculated isomers (gas phase, 298.15 K, ±0.9 kJ/mol):

C7H13NO

isomer: ΔH relative to the lowest isomer listed (kJ/mol)
C=CCC/C(CO)=N/C: 19
C=CCC/C(CO)=N\C: 0

C12H13NO2S

O[C@@H](c1cccs1)[C@@H]1CCCc2cnoc21: 0
O[C@@H](c1cccs1)[C@H]1CCCc2cnoc21: 3

C6H9NO2S

NC(=O)CC(=O)/C=C/CS: 0
NC(=O)CC(=O)/C=C\CS: 7

C12H12N6O5S

C=Cc1cc(S(N)(=O)=O)ccc1N(/C=N/O)C(=O)Nc1cnon1: 0
C=Cc1cc(S(N)(=O)=O)ccc1N(/C=N\O)C(=O)Nc1cnon1: 10

C4H7NO4S

C[S@@](=O)C/C(O)=C/[N+](=O)[O-]: 0
C[S@@](=O)C/C(O)=C\[N+](=O)[O-]: 10

C11H19NO

C1C[C@@H]2CCOC[C@@]23CNC[C@H]3C1: 22
C1C[C@@H]2CCOC[C@]23CNC[C@H]3C1: 81
C1C[C@@H]2CCOC[C@@]23CNC[C@@H]3C1: 13
C1C[C@@H]2CCOC[C@]23CNC[C@@H]3C1: 0